## Bond strengths (calculated, gas phase, 298.15 K, ±2 kJ/mol)

### O=C1CCC(Br)O1

bond	radicals formed	bond dissociation enthalpy (kJ/mol)
C-Br	O=C1CC[CH]O1 + bromine atom, [Br]	287.8
C-H	O=C1[CH]CC(Br)O1 + hydrogen atom, [H]	401.7
C-H	O=C1C[CH]C(Br)O1 + hydrogen atom, [H]	408.2
C-H	O=C1CC[C](Br)O1 + hydrogen atom, [H]	411.4

### O=C1OCC1CO

bond	radicals formed	bond dissociation enthalpy (kJ/mol)
C-C	O=C1[CH]CO1 + [CH2]O	366.6
C-O	[CH2]C1COC1=O + hydroxyl radical, [OH]	396.5
C-H	O=C1OCC1[CH]O + hydrogen atom, [H]	399.8
C-H	O=C1OC[C]1CO + hydrogen atom, [H]	416.0
C-H	O=C1O[CH]C1CO + hydrogen atom, [H]	428.2
O-H	[O]CC1COC1=O + hydrogen atom, [H]	447.4

### C=CCC1CCC(Oc2ccccc2)CC1

bond	radicals formed	bond dissociation enthalpy (kJ/mol)
C-O	C=CCC1CC[CH]CC1 + phenoxy radical, [O]c1ccccc1	286.5
C-C	allyl radical, [CH2]C=C + [CH]1CCC(Oc2ccccc2)CC1	312.5
C-H	C=C[CH]C1CCC(Oc2ccccc2)CC1 + hydrogen atom, [H]	358.5
C-H	C=CCC1CC[C](Oc2ccccc2)CC1 + hydrogen atom, [H]	400.7
C-H	C=CC[C]1CCC(Oc2ccccc2)CC1 + hydrogen atom, [H]	409.3
C-H	C=CCC1[CH]CC(Oc2ccccc2)CC1 + hydrogen atom, [H]	414.9
C-H	C=CCC1C[CH]C(Oc2ccccc2)CC1 + hydrogen atom, [H]	416.3
C-C	vinyl radical, [CH]=C + [CH2]C1CCC(Oc2ccccc2)CC1	422.3
C-O	C=CCC1CCC([O])CC1 + phenyl radical, [c]1ccccc1	426.0
C-H	C=[C]CC1CCC(Oc2ccccc2)CC1 + hydrogen atom, [H]	450.2
C-H	[CH]=CCC1CCC(Oc2ccccc2)CC1 + hydrogen atom, [H]	465.3
C-H	C=CCC1CCC(Oc2[c]cccc2)CC1 + hydrogen atom, [H]	467.9
C-H	C=CCC1CCC(Oc2c[c]ccc2)CC1 + hydrogen atom, [H]	469.7
C-H	C=CCC1CCC(Oc2cc[c]cc2)CC1 + hydrogen atom, [H]	475.5

### C#Cc1ccnc(F)n1

bond	radicals formed	bond dissociation enthalpy (kJ/mol)
C-H	C#Cc1c[c]nc(F)n1 + hydrogen atom, [H]	453.9
C-H	C#Cc1[c]cnc(F)n1 + hydrogen atom, [H]	488.8
C-F	C#Cc1ccn[c]n1 + fluorine atom, [F]	540.7
C-C	[C]#C + Fc1n[c]ccn1	556.5
C-H	[C]#Cc1ccnc(F)n1 + hydrogen atom, [H]	561.3

### COC(=O)C1CCN(Cc2ccccc2)CC1

bond	radicals formed	bond dissociation enthalpy (kJ/mol)
C-N	COC(=O)C1CC[N]CC1 + benzyl radical, [CH2]c1ccccc1	294.3
C-H	COC(=O)C1CCN([CH]c2ccccc2)CC1 + hydrogen atom, [H]	354.1
C-O	methyl radical, [CH3] + [O]C(=O)C1CCN(Cc2ccccc2)CC1	365.0
C-H	COC(=O)[C]1CCN(Cc2ccccc2)CC1 + hydrogen atom, [H]	381.6
C-H	COC(=O)C1C[CH]N(Cc2ccccc2)CC1 + hydrogen atom, [H]	386.3
C-C	CO[C]=O + [CH]1CCN(Cc2ccccc2)CC1	389.1
C-C	[CH2]N1CCC(C(=O)OC)CC1 + phenyl radical, [c]1ccccc1	399.7
C-H	[CH2]OC(=O)C1CCN(Cc2ccccc2)CC1 + hydrogen atom, [H]	415.2
C-O	methoxy radical, C[O] + O=[C]C1CCN(Cc2ccccc2)CC1	419.1
C-H	COC(=O)C1[CH]CN(Cc2ccccc2)CC1 + hydrogen atom, [H]	422.8
C-H	COC(=O)C1CCN(Cc2c[c]ccc2)CC1 + hydrogen atom, [H]	470.9
C-H	COC(=O)C1CCN(Cc2[c]cccc2)CC1 + hydrogen atom, [H]	471.3
C-H	COC(=O)C1CCN(Cc2cc[c]cc2)CC1 + hydrogen atom, [H]	472.0

### CC(=O)NCNC(=O)NCBr

bond	radicals formed	bond dissociation enthalpy (kJ/mol)
C-Br	[CH2]NC(=O)NCNC(C)=O + bromine atom, [Br]	275.3
C-C	methyl radical, [CH3] + O=[C]NCNC(=O)NCBr	376.3
C-N	[CH2]NC(C)=O + [NH]C(=O)NCBr	382.1
C-N	CC(=O)NCNC([NH])=O + [CH2]Br	389.3
C-H	CC(=O)N[CH]NC(=O)NCBr + hydrogen atom, [H]	390.3
C-N	CC([NH])=O + [CH2]NC(=O)NCBr	399.4
C-N	CC(=O)NCN[C]=O + [NH]CBr	405.0
C-H	CC(=O)NCNC(=O)N[CH]Br + hydrogen atom, [H]	405.1
C-H	[CH2]C(=O)NCNC(=O)NCBr + hydrogen atom, [H]	411.6
C-N	CC(=O)NC[NH] + O=[C]NCBr	418.9
C-N	acetyl radical, C[C]=O + [NH]CNC(=O)NCBr	422.0
N-H	CC(=O)NCNC(=O)[N]CBr + hydrogen atom, [H]	440.1
N-H	CC(=O)NC[N]C(=O)NCBr + hydrogen atom, [H]	443.3
N-H	CC(=O)[N]CNC(=O)NCBr + hydrogen atom, [H]	459.8

### N#Cc1nnn(C#N)c1Br

bond	radicals formed	bond dissociation enthalpy (kJ/mol)
C-Br	N#Cc1[c]n(C#N)nn1 + bromine atom, [Br]	367.6
C-N	N#CC1=C(Br)[N]N=N1 + [C]#N	430.4
C-C	[C]#N + N#Cn1nn[c]c1Br	570.3

### C1=C(C2CO2)CCC1

bond	radicals formed	bond dissociation enthalpy (kJ/mol)
C-H	[CH]1C=C(C2CO2)CC1 + hydrogen atom, [H]	350.3
C-H	[CH]1CCC=C1C1CO1 + hydrogen atom, [H]	354.7
C-H	C1=C([C]2CO2)CCC1 + hydrogen atom, [H]	392.9
C-H	[CH]1CC=C(C2CO2)C1 + hydrogen atom, [H]	404.8
C-H	[CH]1OC1C1=CCCC1 + hydrogen atom, [H]	434.1
C-C	[C]1=CCCC1 + [CH]1CO1	465.4
C-H	[C]1=C(C2CO2)CCC1 + hydrogen atom, [H]	480.9